## Computed isomers (isolated molecules, 298.15 K)

### C7H16BNO3 (±0.9 kJ/mol)

isomer: relative enthalpy (kJ/mol)
C[C@]1(CB(O)O)CC[C@H](N)CO1: 0.0
C[C@]1(CB(O)O)CC[C@@H](N)CO1: 1.8

### C12H11N7O4 (±1.4 kJ/mol)

NC(=O)c1cnnc(C(=O)OC/N=N/c2ccc[nH]2)c1/C=N/O: 0.0
NC(=O)c1cnnc(C(=O)OC/N=N/c2ccc[nH]2)c1/C=N\O: 2.3

### C8H7N (±1.7 kJ/mol)

C#Cc1cccnc1C: 0.0
CC#Cc1ccccn1: 4.7
C1=C(c2ccncc2)C1: 89.3
C#CC/C=C/C=C\C#N: 125.5
C#CCC=C=CCC#N: 204.2

### C3H5FO2 (±0.7 kJ/mol)

O/C=C(\O)CF: 0.0
O/C=C(/O)CF: 21.0

### C16H24N2S (±3 kJ/mol)

Cc1nnccc1[C@H](C)[C@H]1CC[C@H]2CCCCS[C@H]21: 0.0
C(=C\[C@]1(CC2CCCCC2)CNCN1)/c1cccs1: 11.5
c1cc(CS[C@H]2CCC[C@@H]3CCCCC[C@H]32)cnn1: 18.8
C#C[C@H]1CC[C@H](C(C)(C)C)[C@H](CCc2cnsn2)C1: 80.4

### C10H19N2O3P (±1.1 kJ/mol)

C[P@](C[N+](=O)[O-])[C@H]1C[C@@H]2CCNC[C@@]2(O)C1: 0.0
C[P@](C[N+](=O)[O-])[C@@H]1C[C@H]2CCNC[C@]2(O)C1: 6.4
C[P@](C[N+](=O)[O-])[C@@H]1C[C@H]2CCNC[C@@]2(O)C1: 8.5
C[P@](C[N+](=O)[O-])[C@H]1C[C@@H]2CCNC[C@]2(O)C1: 14.0